Enthalpies of isomers of C5H9BO4 (computed, gas phase, 298.15 K, ±0.2 kcal/mol)

| isomer | ΔH relative to the lowest isomer listed (kcal/mol) |
| --- | --- |
| CC(=O)[C@@H](O)/C=C/B(O)O | 0.4 |
| CC(=O)[C@@H](O)/C=C\B(O)O | 0.0 |